**Electron affinities of radicals, calculated (isolated molecules, 298.15 K, ±0.5 kcal/mol)**

| radical | anion | electron affinity (kcal/mol) |
| --- | --- | --- |
| C=C[CH]C(=O)N=CB(O)O | C=C[CH-]C(=O)N=CB(O)O | 53.5 |
| C=CCC(=O)N=CB([O])O | C=CCC(=O)N=CB([O-])O | 89.1 |